**Calculated conformers of CC[C@@H]1C[C@H](/C=N/O)[C@@H](Br)N1[C@@H](B(O)O)[C@@H](C=O)OC#N (gas phase, atoms numbered as in the SMILES, hydrogens last, machine-learned potential, ±0.4 kJ/mol)**

conformer	shape	energy above the lowest (kJ/mol)
1	C1-C2-C3-C4 58°; C4-C5-C6-N7 119°; C6-N7-O8-H32 -179°; C9-N11-C12-B13 114°; N11-C12-B13-O14 -67°	0.00
2	C1-C2-C3-C4 -69°; C4-C5-C6-N7 122°; C6-N7-O8-H32 -179°; C9-N11-C12-B13 -62°; N11-C12-B13-O14 -172°	2.56
3	C1-C2-C3-C4 -74°; C4-C5-C6-N7 13°; C6-N7-O8-H32 -179°; C9-N11-C12-B13 168°; N11-C12-B13-O14 103°	5.66
4	C1-C2-C3-C4 -67°; C4-C5-C6-N7 -11°; C6-N7-O8-H32 3°; C9-N11-C12-B13 107°; N11-C12-B13-O14 -126°	41.60
5	C1-C2-C3-C4 63°; C4-C5-C6-N7 130°; C6-N7-O8-H32 2°; C9-N11-C12-B13 -67°; N11-C12-B13-O14 84°	43.17